**Geometry and vibrations (calculated, gas phase, Å, at the energy minimum)**

C=C(C)C[C@H](CN)c1ccc(F)cc1, C12H16FN:

30
C=C(C)C[C@H](CN)c1ccc(F)cc1 C12H16FN
C -1.050 -2.350 1.568
C 0.071 -1.627 1.584
C 1.415 -2.245 1.341
C 0.046 -0.146 1.838
C 0.622 0.689 0.684
C 0.539 2.175 1.021
N 1.219 2.965 -0.000
C -0.062 0.391 -0.629
C -1.443 0.543 -0.771
C -2.078 0.275 -1.977
C -1.311 -0.155 -3.046
F -1.920 -0.421 -4.214
C 0.056 -0.315 -2.951
C 0.672 -0.036 -1.734
H -2.016 -1.890 1.732
H -1.030 -3.416 1.387
H 1.343 -3.329 1.274
H 2.111 -1.991 2.143
H 1.850 -1.877 0.410
H 0.633 0.076 2.735
H -0.979 0.169 2.043
H 1.682 0.451 0.567
H -0.517 2.445 1.158
H 1.041 2.348 1.974
H 0.745 2.858 -0.889
H 1.183 3.949 0.231
H -2.038 0.873 0.070
H -3.146 0.387 -2.095
H 0.620 -0.649 -3.809
H 1.744 -0.149 -1.644

Harmonic vibrations (cm^-1): 24, 44, 61, 80, 123, 139, 177, 192, 208, 264, 273, 362, 374, 395, 415, 423, 441, 477, 520, 538, 584, 645, 699, 727, 741, 829, 838, 843, 846, 864, 911, 917, 954, 976, 989, 996, 1018, 1034, 1056, 1072, 1077, 1112, 1135, 1173, 1178, 1200, 1232, 1264, 1266, 1308, 1321, 1327, 1339, 1362, 1393, 1414, 1426, 1451, 1454, 1481, 1493, 1501, 1516, 1551, 1643, 1656, 1660, 1706, 2969, 3015, 3028, 3051, 3065, 3075, 3089, 3126, 3140, 3179, 3180, 3214, 3215, 3228, 3498, 3586
Zero-point energy: 160.6 kcal/mol
Entropy at 298.15 K (vibrations below 60 cm^-1 counted as 60): 496.1 J/(mol K)
Rotational constants (GHz): 0.850, 0.493, 0.382

C=C[C@H](CN)CC(=O)OC, C7H13NO2:

23
C=C[C@H](CN)CC(=O)OC C7H13NO2
C 0.836 1.052 -3.279
C 1.170 0.359 -2.192
C 0.499 0.494 -0.859
C 1.503 1.015 0.169
N 0.947 0.978 1.518
C -0.095 -0.844 -0.418
C -1.153 -0.688 0.641
O -1.895 0.258 0.748
O -1.229 -1.774 1.423
C -2.242 -1.708 2.430
H 1.352 0.913 -4.218
H 0.031 1.775 -3.253
H 1.983 -0.361 -2.249
H -0.321 1.210 -0.950
H 1.832 2.010 -0.150
H 2.382 0.366 0.157
H 1.627 1.313 2.187
H 0.136 1.581 1.583
H 0.675 -1.523 -0.057
H -0.584 -1.323 -1.270
H -2.027 -0.897 3.121
H -3.217 -1.543 1.979
H -2.209 -2.664 2.939

Harmonic vibrations (cm^-1): 40, 76, 86, 124, 137, 164, 184, 248, 279, 301, 308, 354, 400, 443, 537, 598, 683, 728, 841, 888, 905, 924, 942, 974, 1021, 1043, 1049, 1099, 1119, 1158, 1178, 1185, 1219, 1245, 1264, 1295, 1318, 1338, 1358, 1408, 1432, 1464, 1467, 1480, 1496, 1508, 1518, 1656, 1694, 1786, 2996, 3044, 3047, 3063, 3064, 3110, 3130, 3145, 3145, 3177, 3235, 3502, 3593
Zero-point energy: 124.7 kcal/mol
Entropy at 298.15 K (vibrations below 60 cm^-1 counted as 60): 443.4 J/(mol K)
Rotational constants (GHz): 2.372, 0.737, 0.645

C=C[C@H](CN)CC(C)=O, C7H13NO:

22
C=C[C@H](CN)CC(C)=O C7H13NO
C 0.764 2.165 1.961
C 0.352 0.936 1.652
C -0.056 0.491 0.282
C -1.565 0.198 0.247
N -2.434 1.344 0.455
C 0.730 -0.747 -0.136
C 0.633 -1.067 -1.615
C 1.156 -2.417 -2.036
O 0.176 -0.282 -2.415
H 0.853 2.931 1.201
H 1.029 2.435 2.973
H 0.271 0.192 2.441
H 0.152 1.289 -0.434
H -1.819 -0.246 -0.715
H -1.790 -0.547 1.016
H -2.331 1.996 -0.312
H -2.160 1.841 1.294
H 1.795 -0.620 0.083
H 0.414 -1.625 0.436
H 0.482 -3.191 -1.665
H 2.135 -2.604 -1.596
H 1.211 -2.473 -3.118

Harmonic vibrations (cm^-1): 46, 71, 89, 96, 113, 174, 237, 267, 296, 322, 358, 440, 470, 512, 611, 692, 794, 829, 854, 888, 939, 941, 979, 992, 1025, 1077, 1094, 1124, 1140, 1181, 1219, 1246, 1297, 1320, 1341, 1382, 1387, 1401, 1411, 1456, 1466, 1474, 1486, 1498, 1669, 1691, 1774, 3018, 3023, 3044, 3052, 3063, 3098, 3114, 3122, 3144, 3163, 3235, 3494, 3579
Zero-point energy: 120.5 kcal/mol
Entropy at 298.15 K (vibrations below 60 cm^-1 counted as 60): 433.1 J/(mol K)
Rotational constants (GHz): 2.461, 0.928, 0.774

C=C[C@H](CN)CCO, C6H13NO:

21
C=C[C@H](CN)CCO C6H13NO
C -0.603 0.327 2.919
C 0.133 0.590 1.841
C -0.096 0.001 0.479
C 1.138 -0.822 0.094
N 0.868 -1.726 -1.030
C -0.452 1.135 -0.497
C -0.952 0.738 -1.880
O 0.059 0.297 -2.757
H -1.441 -0.357 2.873
H -0.392 0.790 3.872
H 0.963 1.286 1.922
H -0.951 -0.683 0.547
H 1.941 -0.145 -0.206
H 1.479 -1.364 0.981
H 0.164 -2.403 -0.764
H 1.700 -2.252 -1.261
H -1.236 1.730 -0.021
H 0.415 1.791 -0.617
H -1.742 -0.018 -1.778
H -1.402 1.612 -2.348
H 0.405 -0.525 -2.369

Harmonic vibrations (cm^-1): 64, 79, 105, 184, 249, 276, 279, 307, 357, 437, 486, 508, 677, 769, 817, 867, 913, 935, 944, 975, 1007, 1022, 1058, 1090, 1109, 1142, 1150, 1190, 1248, 1287, 1299, 1320, 1342, 1356, 1392, 1406, 1430, 1463, 1473, 1509, 1513, 1521, 1655, 1693, 2976, 3001, 3012, 3021, 3068, 3074, 3084, 3130, 3143, 3234, 3497, 3550, 3581
Zero-point energy: 119.0 kcal/mol
Entropy at 298.15 K (vibrations below 60 cm^-1 counted as 60): 395.7 J/(mol K)
Rotational constants (GHz): 3.045, 1.282, 0.987

C=C[C@H](CN)COC(F)(F)F, C6H10F3NO:

21
C=C[C@H](CN)COC(F)(F)F C6H10F3NO
C -2.868 -0.024 1.192
C -1.543 0.115 1.211
C -0.622 -0.501 0.200
C 0.510 -1.280 0.879
N 1.412 -0.375 1.591
C -0.076 0.606 -0.681
O 0.863 0.010 -1.604
C 1.509 0.874 -2.389
F 2.265 1.735 -1.692
F 2.304 0.195 -3.198
F 0.683 1.615 -3.136
H -3.361 -0.608 0.425
H -3.492 0.437 1.943
H -1.065 0.700 1.987
H -1.188 -1.193 -0.428
H 1.020 -1.889 0.130
H 0.061 -1.959 1.604
H 2.124 -0.024 0.963
H 1.899 -0.869 2.325
H -0.875 1.084 -1.244
H 0.441 1.352 -0.077

Harmonic vibrations (cm^-1): 6, 46, 69, 108, 124, 163, 227, 244, 257, 306, 358, 405, 441, 463, 610, 622, 632, 691, 697, 821, 864, 894, 926, 945, 981, 1011, 1037, 1066, 1086, 1140, 1183, 1189, 1220, 1267, 1281, 1290, 1314, 1316, 1358, 1374, 1413, 1440, 1467, 1509, 1528, 1668, 1692, 3030, 3055, 3070, 3094, 3131, 3140, 3166, 3234, 3515, 3600
Zero-point energy: 104.1 kcal/mol
Entropy at 298.15 K (vibrations below 60 cm^-1 counted as 60): 451.3 J/(mol K)
Rotational constants (GHz): 1.848, 0.587, 0.509